Calculated enthalpies of isomers of C15H13N5O2S (gas phase, 298.15 K, ±1.4 kJ/mol):

isomer,relative enthalpy (kJ/mol)
O=S(=O)(Nc1ccncn1)c1ccc(/N=C\c2ccccc2)[nH]1,22
O=S(=O)(Nc1ccncn1)c1ccc(/N=C/c2ccccc2)[nH]1,0